# Deprotonation enthalpies (calculated, gas phase, 298.15 K, machine-learned potential, ±1.9 kJ/mol)

## N#CC(O)(CF)CC=O

ion formed	atom	deprotonation enthalpy (kJ/mol)
N#CC(O)([CH-]C=O)CF	C	1406
N#CC([O-])(CF)CC=O	O	1428

## CC(=O)CC(=O)NO

ion formed	atom	deprotonation enthalpy (kJ/mol)
CC(=O)[CH-]C(=O)NO	C	1400
CC(=O)CC(=O)[N-]O	N	1411
[CH2-]C(=O)CC(=O)NO	C	1443
CC(=O)CC(=O)N[O-]	O	1447

## C#CCNCCO

ion formed	atom	deprotonation enthalpy (kJ/mol)
C#CCNCC[O-]	O	1551
[C-]#CCNCCO	C	1558
C#CC[N-]CCO	N	1568